Electron affinities of radicals (calculated, gas phase, 298.15 K, ±2 kJ/mol)

| radical | anion | electron affinity (kJ/mol) |
| --- | --- | --- |
| COC(=O)c1csc(C[NH])n1 | COC(=O)c1csc(C[NH-])n1 | 154.8 |